## Computed reaction enthalpies from bond strengths (gas phase, 298.15 K, bond dissociation enthalpies in kcal/mol, machine-learned potential, ±0.7 kcal/mol)

CC(=O)NCC(=O)c1cccc(C(C)=O)c1 + ClCl -> CC(=O)Cl + CC(=O)NCC(=O)c1cccc(Cl)c1: ΔH -25.0 kcal/mol
  broken: C-C in CC(=O)NCC(=O)c1cccc(C(C)=O)c1 97.8, Cl-Cl in ClCl 57.8
  formed: C-Cl in CC(=O)Cl 84.2, C-Cl in CC(=O)NCC(=O)c1cccc(Cl)c1 96.4